Relaxed molecules, calculated positions (Å). Atoms in the order of the SMILES, hydrogens last

25
C12H11NO
C 0.44 3.19 0.87
C -0.23 2.33 1.65
C -0.84 2.73 2.96
C -0.42 0.95 1.26
C -1.06 -0.10 1.87
C -0.91 -1.22 1.01
C -0.19 -0.79 -0.07
C 0.28 -1.45 -1.27
C 0.03 -2.80 -1.51
C 0.51 -3.38 -2.68
N 1.21 -2.72 -3.61
C 1.44 -1.43 -3.37
C 1.01 -0.75 -2.24
O 0.11 0.53 0.07
H 0.87 2.88 -0.07
H 0.57 4.22 1.17
H -0.43 2.14 3.77
H -1.92 2.58 2.95
H -0.65 3.78 3.16
H -1.56 -0.06 2.82
H -1.28 -2.22 1.17
H -0.53 -3.40 -0.81
H 0.32 -4.42 -2.88
H 2.01 -0.90 -4.13
H 1.24 0.30 -2.10

Bonds of each atom but hydrogen, with their lengths:
C1: C2 1.34, H15 1.08, H16 1.08
C2: C1 1.34, C3 1.50, C4 1.45
C3: C2 1.50, H17 1.08, H18 1.09, H19 1.09
C4: C2 1.45, C5 1.37, O14 1.37
C5: C4 1.37, C6 1.42, H20 1.07
C6: C5 1.42, C7 1.37, H21 1.08
C7: C6 1.37, C8 1.45, O14 1.36
C8: C7 1.45, C9 1.39, C13 1.40
C9: C8 1.39, C10 1.39, H22 1.08
C10: C9 1.39, N11 1.34, H23 1.08
N11: C10 1.34, C12 1.33
C12: N11 1.33, C13 1.39, H24 1.09
C13: C8 1.40, C12 1.39, H25 1.08
O14: C4 1.37, C7 1.36

Double bond: C1=C2
Aromatic bonds: C4:C5, C4:O14, C5:C6, C6:C7, C7:O14, C8:C9, C8:C13, C9:C10, C10:N11, N11:C12, C12:C13

SMILES: C=C(C)c1ccc(-c2ccncc2)o1

---

28
C12H10F3NO2
N 2.05 5.49 1.19
C 1.61 4.42 1.15
C 1.06 3.10 1.10
C -0.27 2.91 0.74
C -0.79 1.63 0.69
C 0.00 0.52 1.00
C -0.57 -0.86 0.88
C -0.47 -1.40 -0.54
C -1.21 -2.71 -0.73
C -2.71 -2.54 -0.76
O -3.27 -1.47 -0.68
O 0.93 -1.62 -0.80
C 1.38 -1.19 -1.98
F 0.72 -1.75 -3.01
F 1.26 0.13 -2.13
F 2.65 -1.51 -2.09
C 1.33 0.72 1.37
C 1.86 2.00 1.42
H -0.88 3.76 0.49
H -1.83 1.48 0.40
H -0.04 -1.56 1.54
H -1.62 -0.86 1.17
H -0.86 -0.65 -1.23
H -0.91 -3.18 -1.67
H -0.96 -3.42 0.06
H -3.28 -3.47 -0.89
H 1.95 -0.13 1.60
H 2.90 2.15 1.70

Bonds of each atom but hydrogen, with their lengths:
N1: C2 1.16
C2: N1 1.16, C3 1.43
C3: C2 1.43, C4 1.39, C18 1.40
C4: C3 1.39, C5 1.38, H19 1.08
C5: C4 1.38, C6 1.40, H20 1.09
C6: C5 1.40, C7 1.50, C17 1.39
C7: C6 1.50, C8 1.52, H21 1.10, H22 1.09
C8: C7 1.52, C9 1.52, O12 1.44, H23 1.09
C9: C8 1.52, C10 1.51, H24 1.09, H25 1.09
C10: C9 1.51, O11 1.21, H26 1.10
O11: C10 1.21
O12: C8 1.44, C13 1.33
C13: O12 1.33, F14 1.35, F15 1.33, F16 1.31
F14: C13 1.35
F15: C13 1.33
F16: C13 1.31
C17: C6 1.39, C18 1.39, H27 1.08
C18: C3 1.40, C17 1.39, H28 1.09

Double bond: C10=O11
Triple bond: N1#C2
Aromatic bonds: C3:C4, C3:C18, C4:C5, C5:C6, C6:C17, C17:C18

C8 [C@H]: H23, C9, O12 anticlockwise seen from C7

SMILES: N#Cc1ccc(C[C@H](CC=O)OC(F)(F)F)cc1

---

18
C7H9NSi
C -2.15 0.26 1.77
C -1.38 0.62 0.73
C -0.08 0.04 0.39
C 0.71 -0.60 1.35
C 1.92 -1.16 0.97
C 2.31 -1.06 -0.36
N 1.59 -0.43 -1.29
C 0.41 0.11 -0.93
Si -0.52 0.94 -2.34
H -3.10 0.73 1.95
H -1.85 -0.53 2.44
H -1.75 1.40 0.07
H 0.39 -0.64 2.38
H 2.55 -1.66 1.69
H 3.25 -1.48 -0.69
H 0.33 0.89 -3.54
H -1.80 0.23 -2.59
H -0.84 2.34 -2.00

Bonds of each atom but hydrogen, with their lengths:
C1: C2 1.34, H10 1.08, H11 1.08
C2: C1 1.34, C3 1.46, H12 1.09
C3: C2 1.46, C4 1.40, C8 1.41
C4: C3 1.40, C5 1.39, H13 1.08
C5: C4 1.39, C6 1.39, H14 1.08
C6: C5 1.39, N7 1.33, H15 1.08
N7: C6 1.33, C8 1.35
C8: C3 1.41, N7 1.35, Si9 1.88
Si9: C8 1.88, H16 1.47, H17 1.48, H18 1.48

Double bond: C1=C2
Aromatic bonds: C3:C4, C3:C8, C4:C5, C5:C6, C6:N7, N7:C8

SMILES: C=Cc1cccnc1[SiH3]

---

28
C10H16N2
C -3.18 -2.72 -1.86
C -2.03 -1.83 -1.49
C -0.86 -2.36 -0.95
C 0.21 -1.54 -0.61
C 0.14 -0.16 -0.79
C 1.27 0.74 -0.37
C 1.31 0.97 1.14
N 0.11 1.69 1.55
C 2.52 1.81 1.51
N 2.50 2.14 2.93
C -1.04 0.37 -1.32
C -2.10 -0.45 -1.67
H -2.93 -3.77 -1.72
H -3.47 -2.58 -2.90
H -4.06 -2.50 -1.25
H -0.77 -3.43 -0.81
H 1.11 -1.97 -0.19
H 1.19 1.70 -0.87
H 2.22 0.29 -0.67
H 1.41 0.00 1.64
H -0.71 1.20 1.20
H 0.04 1.67 2.56
H 2.54 2.70 0.86
H 3.42 1.23 1.30
H 1.88 2.93 3.08
H 3.41 2.45 3.24
H -1.12 1.44 -1.48
H -3.00 -0.02 -2.09

Bonds of each atom but hydrogen, with their lengths:
C1: C2 1.50, H13 1.09, H14 1.09, H15 1.09
C2: C1 1.50, C3 1.39, C12 1.39
C3: C2 1.39, C4 1.39, H16 1.08
C4: C3 1.39, C5 1.39, H17 1.08
C5: C4 1.39, C6 1.50, C11 1.40
C6: C5 1.50, C7 1.53, H18 1.09, H19 1.09
C7: C6 1.53, N8 1.46, C9 1.52, H20 1.10
N8: C7 1.46, H21 1.02, H22 1.01
C9: C7 1.52, N10 1.46, H23 1.10, H24 1.09
N10: C9 1.46, H25 1.02, H26 1.01
C11: C5 1.40, C12 1.39, H27 1.08
C12: C2 1.39, C11 1.39, H28 1.08

Aromatic bonds: C2:C3, C2:C12, C3:C4, C4:C5, C5:C11, C11:C12

C7 [C@H]: H20, N8, C9 anticlockwise seen from C6

SMILES: Cc1ccc(C[C@H](N)CN)cc1

---

24
C9H13NO
N 0.77 2.31 -1.69
C -0.06 1.63 -2.13
C -1.09 0.72 -2.62
C -0.93 -0.66 -2.04
C -0.91 -0.91 -0.73
C -1.11 0.09 0.33
C -1.56 -0.35 1.70
C -0.18 0.19 1.53
C 1.03 -0.70 1.71
C 2.30 -0.11 1.12
O 2.30 -0.07 -0.29
H -2.06 1.16 -2.37
H -1.03 0.69 -3.71
H -0.77 -1.47 -2.74
H -0.74 -1.93 -0.41
H -1.50 1.05 0.00
H -1.65 -1.42 1.85
H -2.30 0.25 2.21
H -0.03 1.20 1.88
H 0.86 -1.68 1.26
H 1.19 -0.86 2.78
H 3.15 -0.74 1.41
H 2.48 0.88 1.54
H 1.84 0.73 -0.58

Bonds of each atom but hydrogen, with their lengths:
N1: C2 1.16
C2: N1 1.16, C3 1.46
C3: C2 1.46, C4 1.51, H12 1.09, H13 1.09
C4: C3 1.51, C5 1.33, H14 1.08
C5: C4 1.33, C6 1.47, H15 1.08
C6: C5 1.47, C7 1.51, C8 1.52, H16 1.09
C7: C6 1.51, C8 1.49, H17 1.08, H18 1.08
C8: C6 1.52, C7 1.49, C9 1.51, H19 1.08
C9: C8 1.51, C10 1.52, H20 1.09, H21 1.09
C10: C9 1.52, O11 1.41, H22 1.10, H23 1.09
O11: C10 1.41, H24 0.97

Double bond: C4=C5
Triple bond: N1#C2

C4=C5 Z: C3 and C6 on the same side

SMILES: N#CC/C=C\[C@H]1C[C@H]1CCO

---

20
C7H10O2S
C 1.48 2.22 -2.96
O 1.84 1.48 -1.79
C 0.81 0.84 -1.20
O -0.31 0.89 -1.63
C 1.29 0.12 -0.01
C 0.52 -0.61 0.81
C -0.92 -0.86 0.69
C -1.45 -2.22 1.11
C -1.77 -1.02 1.94
S -1.08 -0.96 3.58
H 2.40 2.66 -3.32
H 1.06 1.55 -3.71
H 0.75 2.99 -2.72
H 2.35 0.22 0.20
H 1.01 -1.08 1.65
H -1.41 -0.38 -0.14
H -0.73 -2.91 1.51
H -2.23 -2.66 0.51
H -2.77 -0.63 1.86
H -0.86 0.36 3.63

Bonds of each atom but hydrogen, with their lengths:
C1: O2 1.43, H11 1.08, H12 1.09, H13 1.09
O2: C1 1.43, C3 1.35
C3: O2 1.35, O4 1.20, C5 1.47
O4: C3 1.20
C5: C3 1.47, C6 1.34, H14 1.09
C6: C5 1.34, C7 1.47, H15 1.08
C7: C6 1.47, C8 1.52, C9 1.52, H16 1.08
C8: C7 1.52, C9 1.49, H17 1.07, H18 1.08
C9: C7 1.52, C8 1.49, S10 1.78, H19 1.08
S10: C9 1.78, H20 1.34

Double bonds: C3=O4, C5=C6

C5=C6 Z: C3 and C7 on the same side

SMILES: COC(=O)/C=C\[C@H]1C[C@H]1S